Conformers, computed (gas phase, atoms numbered as in the SMILES, hydrogens last, ±0.4 kJ/mol)

**CS[C@H](Br)CC(C)=O**

| conformer | shape | ΔE (kJ/mol) |
| --- | --- | --- |
| 1 | C1-S2-C3-Br4 -65°; S2-C3-C5-C6 -167°; C3-C5-C6-C7 -154° | 0.0 |
| 2 | C1-S2-C3-Br4 -71°; S2-C3-C5-C6 -74°; C3-C5-C6-C7 142° | 2.1 |
| 3 | C1-S2-C3-Br4 68°; S2-C3-C5-C6 -163°; C3-C5-C6-C7 -153° | 3.7 |
| 4 | C1-S2-C3-Br4 73°; S2-C3-C5-C6 -51°; C3-C5-C6-C7 -59° | 4.4 |
| 5 | C1-S2-C3-Br4 64°; S2-C3-C5-C6 -64°; C3-C5-C6-C7 120° | 5.7 |

**CS[C@H](Br)CCC(=O)O**

| conformer | shape | ΔE (kJ/mol) |
| --- | --- | --- |
| 1 | C1-S2-C3-Br4 -67°; S2-C3-C5-C6 -176°; C3-C5-C6-C7 66°; C5-C6-C7-O8 0°; C6-C7-O9-H18 180° | 0.0 |
| 2 | C1-S2-C3-Br4 -68°; S2-C3-C5-C6 -61°; C3-C5-C6-C7 -63°; C5-C6-C7-O8 -2°; C6-C7-O9-H18 180° | 2.0 |
| 3 | C1-S2-C3-Br4 68°; S2-C3-C5-C6 -54°; C3-C5-C6-C7 -64°; C5-C6-C7-O8 -5°; C6-C7-O9-H18 180° | 3.0 |
| 4 | C1-S2-C3-Br4 -67°; S2-C3-C5-C6 58°; C3-C5-C6-C7 178°; C5-C6-C7-O8 -1°; C6-C7-O9-H18 180° | 3.5 |
| 5 | C1-S2-C3-Br4 69°; S2-C3-C5-C6 -168°; C3-C5-C6-C7 -179°; C5-C6-C7-O8 7°; C6-C7-O9-H18 -179° | 6.4 |

**CS[C@H](Br)COC(F)(F)F**

| conformer | shape | ΔE (kJ/mol) |
| --- | --- | --- |
| 1 | C1-S2-C3-Br4 68°; S2-C3-C5-O6 -61°; C3-C5-O6-C7 157°; C5-O6-C7-F8 176° | 0.0 |
| 2 | C1-S2-C3-Br4 71°; S2-C3-C5-O6 -49°; C3-C5-O6-C7 -91°; C5-O6-C7-F8 -63° | 0.7 |
| 3 | C1-S2-C3-Br4 -65°; S2-C3-C5-O6 -171°; C3-C5-O6-C7 -175°; C5-O6-C7-F8 -179° | 1.4 |
| 4 | C1-S2-C3-Br4 63°; S2-C3-C5-O6 -169°; C3-C5-O6-C7 -171°; C5-O6-C7-F8 63° | 1.7 |
| 5 | C1-S2-C3-Br4 -69°; S2-C3-C5-O6 57°; C3-C5-O6-C7 -177°; C5-O6-C7-F8 -179° | 3.5 |

**CS[C@H](Br)Cc1ccc(Cl)cc1**

| conformer | shape | ΔE (kJ/mol) |
| --- | --- | --- |
| 1 | C1-S2-C3-Br4 -64°; S2-C3-C5-C6 -170°; C3-C5-C6-C7 76° | 0.0 |
| 2 | C1-S2-C3-Br4 -66°; S2-C3-C5-C6 -69°; C3-C5-C6-C7 -79° | 0.7 |
| 3 | C1-S2-C3-Br4 -68°; S2-C3-C5-C6 57°; C3-C5-C6-C7 -88° | 1.7 |
| 4 | C1-S2-C3-Br4 67°; S2-C3-C5-C6 -165°; C3-C5-C6-C7 79° | 3.0 |
| 5 | C1-S2-C3-Br4 66°; S2-C3-C5-C6 -61°; C3-C5-C6-C7 107° | 3.2 |

**CSC[C@H](Br)C(F)(F)F**

| conformer | shape | ΔE (kJ/mol) |
| --- | --- | --- |
| 1 | C1-S2-C3-C4 -73°; S2-C3-C4-Br5 -69°; C3-C4-C6-F7 180° | 0.0 |
| 2 | C1-S2-C3-C4 99°; S2-C3-C4-Br5 -70°; C3-C4-C6-F7 58° | 0.6 |
| 3 | C1-S2-C3-C4 -166°; S2-C3-C4-Br5 -65°; C3-C4-C6-F7 -60° | 2.5 |
| 4 | C1-S2-C3-C4 80°; S2-C3-C4-Br5 -155°; C3-C4-C6-F7 60° | 4.2 |
| 5 | C1-S2-C3-C4 95°; S2-C3-C4-Br5 59°; C3-C4-C6-F7 -50° | 7.2 |

**CSC[C@H](Br)C(F)F**

| conformer | shape | ΔE (kJ/mol) |
| --- | --- | --- |
| 1 | C1-S2-C3-C4 77°; S2-C3-C4-Br5 -170°; C3-C4-C6-F7 -179° | 0.0 |
| 2 | C1-S2-C3-C4 -98°; S2-C3-C4-Br5 -176°; C3-C4-C6-F7 179° | 1.8 |
| 3 | C1-S2-C3-C4 -98°; S2-C3-C4-Br5 68°; C3-C4-C6-F7 -54° | 2.4 |
| 4 | C1-S2-C3-C4 105°; S2-C3-C4-Br5 65°; C3-C4-C6-F7 -55° | 3.7 |
| 5 | C1-S2-C3-C4 -71°; S2-C3-C4-Br5 -66°; C3-C4-C6-F7 -57° | 4.2 |